Conformers (computed, isolated molecules, atoms numbered as in the SMILES, hydrogens last, ±0.1 kcal/mol)

**CN(C)c1ccc(C=O)n1C**

conformer,shape,relative energy (kcal/mol)
1,C1-N2-C4-C5 -110°; C6-C7-C8-O9 177°,0.00
2,C1-N2-C4-C5 -22°; C6-C7-C8-O9 4°,3.79

**C=C(C)C[C@H](N=O)c1ccco1**

conformer,shape,relative energy (kcal/mol)
1,C1-C2-C4-C5 -108°; C2-C4-C5-N6 -178°; C4-C5-N6-O7 106°; C4-C5-C8-C9 -138°,0.00
2,C1-C2-C4-C5 96°; C2-C4-C5-N6 -173°; C4-C5-N6-O7 -7°; C4-C5-C8-C9 -126°,0.22
3,C1-C2-C4-C5 114°; C2-C4-C5-N6 -65°; C4-C5-N6-O7 120°; C4-C5-C8-C9 -145°,0.25
4,C1-C2-C4-C5 4°; C2-C4-C5-N6 -174°; C4-C5-N6-O7 117°; C4-C5-C8-C9 -151°,0.54
5,C1-C2-C4-C5 -114°; C2-C4-C5-N6 178°; C4-C5-N6-O7 104°; C4-C5-C8-C9 66°,0.77

**CP(C)CC(=N)c1ccc([N+](=O)[O-])cc1**

conformer,shape,relative energy (kcal/mol)
1,C1-P2-C4-C5 170°; P2-C4-C5-N6 -98°; C4-C5-C7-C8 -12°; C9-C10-N11-O12 1°,0.00
2,C1-P2-C4-C5 58°; P2-C4-C5-N6 -87°; C4-C5-C7-C8 -170°; C9-C10-N11-O12 0°,0.32
3,C1-P2-C4-C5 74°; P2-C4-C5-N6 -90°; C4-C5-C7-C8 -37°; C9-C10-N11-O12 -2°,0.85
4,C1-P2-C4-C5 -79°; P2-C4-C5-N6 -15°; C4-C5-C7-C8 -167°; C9-C10-N11-O12 0°,0.98
5,C1-P2-C4-C5 168°; P2-C4-C5-N6 -114°; C4-C5-C7-C8 -142°; C9-C10-N11-O12 -1°,1.47